Computed bond strengths (gas phase, 298.15 K, some bonds left out, ±3 kJ/mol)

c1ccc(CC2CCN(c3ccccc3)C2)cc1

bond: radicals formed; bond dissociation enthalpy (kJ/mol)
C-C: [CH2]c1ccccc1 + [CH]1CCN(c2ccccc2)C1; 320.1
C-H: [CH]1C(Cc2ccccc2)CCN1c1ccccc1 + [H]; 369.3
C-H: [CH](c1ccccc1)C1CCN(c2ccccc2)C1 + [H]; 370.2
C-H: [CH]1CC(Cc2ccccc2)CN1c1ccccc1 + [H]; 373.3
C-N: c1ccc(CC2CC[N]C2)cc1 + [c]1ccccc1; 402.7
C-H: c1ccc(C[C]2CCN(c3ccccc3)C2)cc1 + [H]; 404.6
C-H: [CH]1CN(c2ccccc2)CC1Cc1ccccc1 + [H]; 411.4
C-C: [c]1ccccc1 + [CH2]C1CCN(c2ccccc2)C1; 432.2
C-H: [c]1cccc(N2CCC(Cc3ccccc3)C2)c1 + [H]; 468.8
C-H: [c]1ccccc1CC1CCN(c2ccccc2)C1 + [H]; 469.6
C-H: [c]1ccccc1N1CCC(Cc2ccccc2)C1 + [H]; 470.4
C-H: [c]1cccc(CC2CCN(c3ccccc3)C2)c1 + [H]; 470.5
C-H: [c]1ccc(CC2CCN(c3ccccc3)C2)cc1 + [H]; 472.3
C-H: [c]1ccc(N2CCC(Cc3ccccc3)C2)cc1 + [H]; 476.0

O=C(NC1CCOC1)NC(Cc1c[nH]nn1)C1CCCCO1

C-C: O=C(N[CH]C1CCCCO1)NC1CCOC1 + [CH2]c1c[nH]nn1; 318.9
C-C: O=C(N[CH]Cc1c[nH]nn1)NC1CCOC1 + [CH]1CCCCO1; 349.0
C-N: [NH]C(=O)NC(Cc1c[nH]nn1)C1CCCCO1 + [CH]1CCOC1; 377.7
C-H: O=C(NC1CCOC1)NC([CH]c1c[nH]nn1)C1CCCCO1 + [H]; 390.2
C-N: O=[C]NC(Cc1c[nH]nn1)C1CCCCO1 + [NH]C1CCOC1; 392.5
C-H: O=C(NC1C[CH]OC1)NC(Cc1c[nH]nn1)C1CCCCO1 + [H]; 394.0
C-H: O=C(N[C](Cc1c[nH]nn1)C1CCCCO1)NC1CCOC1 + [H]; 397.0
C-N: [NH]C(=O)NC1CCOC1 + [CH](Cc1c[nH]nn1)C1CCCCO1; 399.6
C-H: O=C(NC1[CH]OCC1)NC(Cc1c[nH]nn1)C1CCCCO1 + [H]; 402.5
C-H: O=C(NC1CCOC1)NC(Cc1c[nH]nn1)[C]1CCCCO1 + [H]; 404.3
C-N: O=[C]NC1CCOC1 + [NH]C(Cc1c[nH]nn1)C1CCCCO1; 409.5
C-H: O=C(NC1CCOC1)NC(Cc1c[nH]nn1)C1CCC[CH]O1 + [H]; 414.9
C-H: O=C(N[C]1CCOC1)NC(Cc1c[nH]nn1)C1CCCCO1 + [H]; 414.9
C-H: O=C(NC1[CH]COC1)NC(Cc1c[nH]nn1)C1CCCCO1 + [H]; 418.3
C-H: O=C(NC1CCOC1)NC(Cc1c[nH]nn1)C1C[CH]CCO1 + [H]; 421.3
C-H: O=C(NC1CCOC1)NC(Cc1c[nH]nn1)C1[CH]CCCO1 + [H]; 425.6
C-H: O=C(NC1CCOC1)NC(Cc1c[nH]nn1)C1CC[CH]CO1 + [H]; 425.6
N-H: O=C([N]C1CCOC1)NC(Cc1c[nH]nn1)C1CCCCO1 + [H]; 429.0
N-H: O=C([N]C(Cc1c[nH]nn1)C1CCCCO1)NC1CCOC1 + [H]; 441.0
N-H: O=C(NC1CCOC1)NC(CC1=C[N]N=N1)C1CCCCO1 + [H]; 446.3
C-C: [CH2]C(NC(=O)NC1CCOC1)C1CCCCO1 + [c]1c[nH]nn1; 481.1
C-H: O=C(NC1CCOC1)NC(Cc1[c][nH]nn1)C1CCCCO1 + [H]; 517.9

FC(F)(F)OC1NC1Oc1ccccc1

C-O: FC(F)(F)OC1[CH]N1 + [O]c1ccccc1; 310.8
N-H: FC(F)(F)OC1[N]C1Oc1ccccc1 + [H]; 426.4
C-H: FC(F)(F)OC1N[C]1Oc1ccccc1 + [H]; 430.4
C-O: [O]C(F)(F)F + [CH]1NC1Oc1ccccc1; 433.8
C-H: FC(F)(F)O[C]1NC1Oc1ccccc1 + [H]; 440.8
C-H: FC(F)(F)OC1NC1Oc1c[c]ccc1 + [H]; 472.3
C-H: FC(F)(F)OC1NC1Oc1[c]cccc1 + [H]; 475.9
C-H: FC(F)(F)OC1NC1Oc1cc[c]cc1 + [H]; 476.0
C-F: [F] + F[C](F)OC1NC1Oc1ccccc1; 535.4